Conformers (calculated, gas phase, atoms numbered as in the SMILES, hydrogens last, machine-learned potential, ±0.1 kcal/mol)

**COC(=O)[C@]12CCCC[C@]1(O)CO[C@@H]([C@@H](O)n1nnnc1Cl)C2**

conformer: shape | relative energy (kcal/mol)
1: C1-O2-C3-O4 -1°; O2-C3-C5-C6 -62°; C9-C10-O11-H35 -158°; O13-C14-C15-O16 -48°; C14-C15-O16-H40 39°; C3 on C5 axial; C23 on C5 equatorial; O11 on C10 axial; C12 on C10 equatorial; C3 on C5 axial; C6 on C5 equatorial; C9 on C10 equatorial; O11 on C10 axial; C15 on C14 equatorial; hydrogen bond O11-H···O13 2.21 Å; hydrogen bond O16-H···O13 2.07 Å | 0.00
2: C1-O2-C3-O4 0°; O2-C3-C5-C6 -56°; C9-C10-O11-H35 -151°; O13-C14-C15-O16 -168°; C14-C15-O16-H40 -167°; C3 on C5 axial; C23 on C5 equatorial; O11 on C10 axial; C12 on C10 equatorial; C3 on C5 axial; C6 on C5 equatorial; C9 on C10 equatorial; O11 on C10 axial; C15 on C14 equatorial; hydrogen bond O11-H···O13 2.18 Å | 2.15
3: C1-O2-C3-O4 -1°; O2-C3-C5-C6 -57°; C9-C10-O11-H35 -77°; O13-C14-C15-O16 -51°; C14-C15-O16-H40 39°; C3 on C5 axial; C23 on C5 equatorial; O11 on C10 axial; C12 on C10 equatorial; C3 on C5 axial; C6 on C5 equatorial; C9 on C10 equatorial; O11 on C10 axial; C15 on C14 equatorial; hydrogen bond O16-H···O13 2.12 Å | 2.53

**COC(=O)[C@]12CCCC[C@H]1[C@@H](C(=O)Nc1ccccc1)CCC2**

1: C1-O2-C3-O4 1°; O2-C3-C5-C6 85°; C10-C11-C12-O13 108°; C11-C12-N14-C15 176°; C12-N14-C15-C16 5°; C3 on C5 equatorial; C23 on C5 axial; C11 on C10 equatorial; C3 on C5 axial; C6 on C5 equatorial; C9 on C10 axial; C12 on C11 equatorial | 0.00
2: C1-O2-C3-O4 0°; O2-C3-C5-C6 79°; C10-C11-C12-O13 -54°; C11-C12-N14-C15 -180°; C12-N14-C15-C16 5°; C3 on C5 equatorial; C23 on C5 axial; C11 on C10 equatorial; C3 on C5 axial; C6 on C5 equatorial; C9 on C10 axial; C12 on C11 equatorial | 0.95
3: C1-O2-C3-O4 -1°; O2-C3-C5-C6 -74°; C10-C11-C12-O13 -52°; C11-C12-N14-C15 179°; C12-N14-C15-C16 -3°; C3 on C5 equatorial; C23 on C5 axial; C11 on C10 equatorial; C3 on C5 axial; C6 on C5 equatorial; C9 on C10 axial; C12 on C11 equatorial | 1.56
4: C1-O2-C3-O4 0°; O2-C3-C5-C6 -73°; C10-C11-C12-O13 105°; C11-C12-N14-C15 -11°; C12-N14-C15-C16 3°; C3 on C5 equatorial; C23 on C5 axial; C11 on C10 equatorial; C3 on C5 axial; C6 on C5 equatorial; C9 on C10 axial; C12 on C11 equatorial | 3.97
5: C1-O2-C3-O4 -1°; O2-C3-C5-C6 -73°; C10-C11-C12-O13 108°; C11-C12-N14-C15 174°; C12-N14-C15-C16 -176° | 4.01

**COC(=O)[C@]12CCCC[C@@H]1[C@H](C(=O)Nc1ccccc1)CCC2**

1: C1-O2-C3-O4 5°; O2-C3-C5-C6 -97°; C10-C11-C12-O13 -102°; C11-C12-N14-C15 -169°; C12-N14-C15-C16 -17°; C3 on C5 axial; C23 on C5 equatorial; C11 on C10 equatorial; C3 on C5 axial; C6 on C5 equatorial; C9 on C10 equatorial; C12 on C11 axial | 0.00
2: C1-O2-C3-O4 0°; O2-C3-C5-C6 -63°; C10-C11-C12-O13 110°; C11-C12-N14-C15 177°; C12-N14-C15-C16 11°; hydrogen bond N14-H···O4 1.91 Å | 3.60
3: C1-O2-C3-O4 -5°; O2-C3-C5-C6 72°; C10-C11-C12-O13 -92°; C11-C12-N14-C15 -171°; C12-N14-C15-C16 164° | 5.92
4: C1-O2-C3-O4 6°; O2-C3-C5-C6 -100°; C10-C11-C12-O13 -93°; C11-C12-N14-C15 -175°; C12-N14-C15-C16 171° | 6.45

**COC(=O)[C@]12CCCC[C@@H]1[C@@H](C(=O)Nc1ccccc1)CCC2**

1: C1-O2-C3-O4 0°; O2-C3-C5-C6 126°; C10-C11-C12-O13 59°; C11-C12-N14-C15 179°; C12-N14-C15-C16 1°; C3 on C5 axial; C23 on C5 equatorial; C11 on C10 equatorial; C3 on C5 axial; C6 on C5 equatorial; C9 on C10 equatorial; C12 on C11 equatorial | 0.00
2: C1-O2-C3-O4 1°; O2-C3-C5-C6 130°; C10-C11-C12-O13 55°; C11-C12-N14-C15 -178°; C12-N14-C15-C16 177°; C3 on C5 axial; C23 on C5 equatorial; C11 on C10 equatorial; C3 on C5 axial; C6 on C5 equatorial; C9 on C10 equatorial; C12 on C11 equatorial | 0.01
3: C1-O2-C3-O4 0°; O2-C3-C5-C6 122°; C10-C11-C12-O13 -119°; C11-C12-N14-C15 -177°; C12-N14-C15-C16 179°; C3 on C5 axial; C23 on C5 equatorial; C11 on C10 equatorial; C3 on C5 axial; C6 on C5 equatorial; C9 on C10 equatorial; C12 on C11 equatorial | 1.93
4: C1-O2-C3-O4 0°; O2-C3-C5-C6 -52°; C10-C11-C12-O13 44°; C11-C12-N14-C15 -177°; C12-N14-C15-C16 -178° | 3.65
5: C1-O2-C3-O4 0°; O2-C3-C5-C6 -55°; C10-C11-C12-O13 58°; C11-C12-N14-C15 -179°; C12-N14-C15-C16 2° | 3.87

**COC(=O)[C@]12CCCC[C@H]1[C@H](SC)SC2**

1: C1-O2-C3-O4 0°; O2-C3-C5-C6 -48°; C10-C11-S12-C13 -61°; C3 on C5 axial; C15 on C5 equatorial; C11 on C10 axial | 0.00
2: C1-O2-C3-O4 -1°; O2-C3-C5-C6 161°; C10-C11-S12-C13 -60°; C3 on C5 axial; C15 on C5 equatorial; C11 on C10 axial | 0.37
3: C1-O2-C3-O4 -6°; O2-C3-C5-C6 76°; C10-C11-S12-C13 -177°; C3 on C5 equatorial; C15 on C5 axial; C11 on C10 equatorial | 0.86
4: C1-O2-C3-O4 0°; O2-C3-C5-C6 -53°; C10-C11-S12-C13 177°; C3 on C5 axial; C15 on C5 equatorial; C11 on C10 axial | 1.09

**COC(=O)[C@]12CCCC[C@H]1[C@@H](SC)SC2**

1: C1-O2-C3-O4 2°; O2-C3-C5-C6 -73°; C10-C11-S12-C13 -172°; C3 on C5 equatorial; C15 on C5 axial; C11 on C10 equatorial | 0.00
2: C1-O2-C3-O4 1°; O2-C3-C5-C6 -74°; C10-C11-S12-C13 -73°; C3 on C5 equatorial; C15 on C5 axial; C11 on C10 equatorial | 0.21
3: C1-O2-C3-O4 2°; O2-C3-C5-C6 -74°; C10-C11-S12-C13 77°; C3 on C5 equatorial; C15 on C5 axial; C11 on C10 equatorial | 0.58
4: C1-O2-C3-O4 0°; O2-C3-C5-C6 89°; C10-C11-S12-C13 -174°; C3 on C5 equatorial; C15 on C5 axial; C11 on C10 equatorial | 0.62
5: C1-O2-C3-O4 0°; O2-C3-C5-C6 85°; C10-C11-S12-C13 -73°; C3 on C5 equatorial; C15 on C5 axial; C11 on C10 equatorial | 0.99